# Tautomers (calculated, isolated molecules, 298.15 K, machine-learned potential, ±1.9 kJ/mol)

tautomer A	tautomer B	ΔH (A to B) (kJ/mol)	ΔG (A to B) (kJ/mol)
O=C1OC(O)CC1C1CC1	OC1=C(C2CC2)CC(O)O1	98	98